# Computed conformers (isolated molecules, atoms numbered as in the SMILES, hydrogens last, machine-learned potential, ±0.4 kJ/mol)

## N[C@@H]1CCS[C@H]1C(=O)[C@@H]1CCCSC1

conformer	shape	energy above the lowest (kJ/mol)
1	H15-N1-C2-C3 60°; S5-C6-C7-O8 110°; C6-C7-C9-C10 -98°; C7 on C9 equatorial	0.00
2	H15-N1-C2-C3 70°; S5-C6-C7-O8 110°; C6-C7-C9-C10 -100°; C7 on C9 equatorial	1.05
3	H15-N1-C2-C3 -175°; S5-C6-C7-O8 119°; C6-C7-C9-C10 -106°; C7 on C9 equatorial	4.31
4	H15-N1-C2-C3 59°; S5-C6-C7-O8 111°; C6-C7-C9-C10 112°; C7 on C9 equatorial	7.72
5	H15-N1-C2-C3 -173°; S5-C6-C7-O8 111°; C6-C7-C9-C10 112°; C7 on C9 equatorial	8.29

## N[C@@H]1CCSC[C@@H]2CSC[C@@H](CS(N)(=O)=O)[C@@H]2S1

conformer	shape	energy above the lowest (kJ/mol)
1	H19-N1-C2-C3 65°; C10-C11-C12-S13 -146°; C11-C12-S13-N14 67°; C12-S13-N14-H36 110°; C6 on C7 equatorial; C12 on C11 axial; S18 on C17 axial	0.00
2	H19-N1-C2-C3 65°; C10-C11-C12-S13 -86°; C11-C12-S13-N14 -65°; C12-S13-N14-H36 -113°; C6 on C7 equatorial; C12 on C11 axial; S18 on C17 axial	1.81
3	H19-N1-C2-C3 -180°; C10-C11-C12-S13 -100°; C11-C12-S13-N14 62°; C12-S13-N14-H36 -126°; C6 on C7 equatorial; C12 on C11 axial; S18 on C17 axial	10.51
4	H19-N1-C2-C3 61°; C10-C11-C12-S13 -174°; C11-C12-S13-N14 49°; C12-S13-N14-H36 -88°; hydrogen bond N1-H···O16 2.18 Å	22.05
5	H19-N1-C2-C3 66°; C10-C11-C12-S13 57°; C11-C12-S13-N14 -66°; C12-S13-N14-H36 98°; C6 on C7 equatorial; C12 on C11 axial; S18 on C17 axial	25.05

## N[C@@H]1CCSC[C@@H]2CSC[C@@H](CS(N)(=O)=O)[C@H]2S1

conformer	shape	energy above the lowest (kJ/mol)
1	H19-N1-C2-C3 55°; C10-C11-C12-S13 -71°; C11-C12-S13-N14 -176°; C12-S13-N14-H36 118°; C6 on C7 equatorial; C12 on C11 axial; S18 on C17 equatorial	0.00
2	H19-N1-C2-C3 177°; C10-C11-C12-S13 -157°; C11-C12-S13-N14 64°; C12-S13-N14-H36 107°; hydrogen bond N1-H···O15 2.22 Å	5.65
3	H19-N1-C2-C3 -172°; C10-C11-C12-S13 -62°; C11-C12-S13-N14 -168°; C12-S13-N14-H36 109°	8.63
4	H19-N1-C2-C3 -163°; C10-C11-C12-S13 -82°; C11-C12-S13-N14 -178°; C12-S13-N14-H36 117°	9.54
5	H19-N1-C2-C3 -57°; C10-C11-C12-S13 -80°; C11-C12-S13-N14 -176°; C12-S13-N14-H36 -119°	12.28

## N[C@@H]1CCSC[C@@H]2CSC[C@H](CS(N)(=O)=O)[C@@H]2S1

conformer	shape	energy above the lowest (kJ/mol)
1	H19-N1-C2-C3 -172°; C10-C11-C12-S13 175°; C11-C12-S13-N14 -166°; C12-S13-N14-H36 -123°; C6 on C7 equatorial; C12 on C11 equatorial; S18 on C17 axial	0.00
2	H19-N1-C2-C3 -173°; C10-C11-C12-S13 175°; C11-C12-S13-N14 -52°; C12-S13-N14-H36 -110°; C6 on C7 equatorial; C12 on C11 equatorial; S18 on C17 axial	3.87
3	H19-N1-C2-C3 53°; C10-C11-C12-S13 84°; C11-C12-S13-N14 63°; C12-S13-N14-H36 114°; C6 on C7 equatorial; C12 on C11 equatorial; S18 on C17 axial	7.74
4	H19-N1-C2-C3 53°; C10-C11-C12-S13 85°; C11-C12-S13-N14 179°; C12-S13-N14-H36 115°; C6 on C7 equatorial; C12 on C11 equatorial; S18 on C17 axial	8.38
5	H19-N1-C2-C3 62°; C10-C11-C12-S13 81°; C11-C12-S13-N14 65°; C12-S13-N14-H36 105°; C6 on C7 axial; C12 on C11 axial; S18 on C17 equatorial	9.51